**Calculated proton affinities (gas phase, 298.15 K, ±2 kJ/mol)**

**NCC1CCC(C(N)=O)CC1**

{"ion_formed": "NCC1CCC(C(N)=[OH+])CC1", "atom": "O", "proton_affinity_kj_per_mol": 901}

**NCC1CCC(CO)CC1**

{"ion_formed": "[NH3+]CC1CCC(CO)CC1", "atom": "N", "proton_affinity_kj_per_mol": 935}